Heats of reaction (calculated, isolated molecules, 298.15 K, machine-learned potential, ±0.02 eV)

| reaction | type | ΔH (eV) | ΔG (eV) |
| --- | --- | --- | --- |
| O=P(O)(O)OC=CS + Cl → O=P(O)(O)OCC(S)Cl | addition of hydrogen chloride to the C=C bond | -0.495 | 0.027 |
| O=P(O)(O)OC=CS + Br → O=P(O)(O)OCC(S)Br | addition of hydrogen bromide to the C=C bond | -0.657 | -0.141 |
| CS(=O)C(=O)CCC(=O)Br + C → CC(=O)S(C)=O + CCC(=O)Br | exchange of groups with methane | 0.120 | -0.029 |
| CS(=O)C(=O)CCC(=O)Br + ClCl → CS(=O)C(=O)CC(Cl)C(=O)Br + Cl | chlorination of a saturated carbon | -1.009 | -0.979 |
| C[SiH2]C1CCC1 + [H][H] → CCCC[SiH2]C | opening of the four-membered ring with hydrogen | -1.563 | -1.258 |
| C[SiH2]C1CCC1 + ClCl → ClC[SiH2]C1CCC1 + Cl | chlorination of a saturated carbon | -1.075 | -1.051 |